Bond dissociation enthalpy by substituent (computed, isolated molecules, 298.15 K, ±0.02 eV)

| substituent | molecule | product | bond dissociation enthalpy (eV) |
| --- | --- | --- | --- |
| 2-furyl | CC(=O)NCC(N)c1ccco1 | [CH2]NC(C)=O + N[CH]c1ccco1 | 2.832 |
| phenyl | CC(=O)NCC(N)c1ccccc1 | [CH2]NC(C)=O + N[CH]c1ccccc1 | 2.887 |
| fluoromethyl | CC(=O)NCC(N)CF | [CH2]NC(C)=O + N[CH]CF | 3.338 |
| H | CC(=O)NCCN | [CH2]NC(C)=O + [CH2]N | 3.375 |
| propargyl | C#CCC(N)CNC(C)=O | C#CC[CH]N + [CH2]NC(C)=O | 3.430 |
| carboxymethyl | CC(=O)NCC(N)CC(=O)O | [CH2]NC(C)=O + N[CH]CC(=O)O | 3.478 |